Calculated reaction enthalpies from bond strengths (gas phase, 298.15 K, bond dissociation enthalpies in kcal/mol, ±0.5 kcal/mol)

C#CCB(C)C + ClCl (chlorine) -> CB(C)CCl + C#CCl (chloroacetylene): ΔH -9.7 kcal/mol
  broken: C-C in C#CCB(C)C 120.2, Cl-Cl in ClCl (chlorine) 57.8
  formed: C-Cl in CB(C)CCl 78.1, C-Cl in C#CCl (chloroacetylene) 109.6